**Enthalpies of homolysis (calculated, gas phase, 298.15 K, from a machine-learned potential, ±2 kJ/mol)**

CCCC(=O)NCO

bond,radicals formed,enthalpy of homolysis (kJ/mol)
C-C,[CH2]C (ethyl radical) + [CH2]C(=O)NCO,358.4
C-C,[CH2]CC + O=[C]NCO,374.2
C-C,[CH3] (methyl radical) + [CH2]CC(=O)NCO,377.1
C-H,CCCC(=O)N[CH]O + [H] (hydrogen atom),389.1
C-O,[CH2]NC(=O)CCC + [OH] (hydroxyl radical),389.1
C-H,CC[CH]C(=O)NCO + [H] (hydrogen atom),394.1
C-N,CCC[C]=O + [NH]CO,409.0
C-N,CCCC([NH])=O + [CH2]O,410.6
C-H,C[CH]CC(=O)NCO + [H] (hydrogen atom),416.3
C-H,[CH2]CCC(=O)NCO + [H] (hydrogen atom),426.4
O-H,CCCC(=O)NC[O] + [H] (hydrogen atom),450.5
N-H,CCCC(=O)[N]CO + [H] (hydrogen atom),454.6

CCCC(=O)NCS(C)(=O)=O

bond,radicals formed,enthalpy of homolysis (kJ/mol)
C-S,[CH2]NC(=O)CCC + C[S](=O)=O,278.2
C-S,CCCC(=O)NC[S](=O)=O + [CH3] (methyl radical),301.6
C-C,[CH2]C (ethyl radical) + [CH2]C(=O)NCS(C)(=O)=O,359.7
C-C,[CH3] (methyl radical) + [CH2]CC(=O)NCS(C)(=O)=O,377.9
C-C,[CH2]CC + CS(=O)(=O)CN[C]=O,378.0
C-H,CCCC(=O)N[CH]S(C)(=O)=O + [H] (hydrogen atom),393.4
C-H,CC[CH]C(=O)NCS(C)(=O)=O + [H] (hydrogen atom),394.2
C-N,CCC[C]=O + CS(=O)(=O)C[NH],411.7
C-H,C[CH]CC(=O)NCS(C)(=O)=O + [H] (hydrogen atom),416.3
C-N,CCCC([NH])=O + [CH2]S(C)(=O)=O,417.6
C-H,[CH2]CCC(=O)NCS(C)(=O)=O + [H] (hydrogen atom),423.0
C-H,[CH2]S(=O)(=O)CNC(=O)CCC + [H] (hydrogen atom),435.6
N-H,CCCC(=O)[N]CS(C)(=O)=O + [H] (hydrogen atom),458.1

CCCC(=O)NC[N+](=O)[O-]

bond,radicals formed,enthalpy of homolysis (kJ/mol)
C-N,[CH2]NC(=O)CCC + O=[N+][O-],233.5
C-C,[CH2]C (ethyl radical) + [CH2]C(=O)NC[N+](=O)[O-],360.2
C-H,CCCC(=O)N[CH][N+](=O)[O-] + [H] (hydrogen atom),368.2
C-C,[CH3] (methyl radical) + [CH2]CC(=O)NC[N+](=O)[O-],377.0
C-C,[CH2]CC + O=[C]NC[N+](=O)[O-],381.2
C-H,CC[CH]C(=O)NC[N+](=O)[O-] + [H] (hydrogen atom),394.0
C-N,CCC[C]=O + [NH]C[N+](=O)[O-],402.9
C-N,CCCC([NH])=O + [CH2][N+](=O)[O-],407.0
C-H,C[CH]CC(=O)NC[N+](=O)[O-] + [H] (hydrogen atom),415.9
C-H,[CH2]CCC(=O)NC[N+](=O)[O-] + [H] (hydrogen atom),425.2
N-H,CCCC(=O)[N]C[N+](=O)[O-] + [H] (hydrogen atom),461.6

CCCC(=O)NCc1ccc(C(F)(F)F)cc1

bond,radicals formed,enthalpy of homolysis (kJ/mol)
C-H,CCCC(=O)N[CH]c1ccc(C(F)(F)F)cc1 + [H] (hydrogen atom),345.2
C-N,CCCC([NH])=O + [CH2]c1ccc(C(F)(F)F)cc1,351.3
C-C,[CH2]C (ethyl radical) + [CH2]C(=O)NCc1ccc(C(F)(F)F)cc1,360.6
C-C,[CH2]CC + O=[C]NCc1ccc(C(F)(F)F)cc1,372.6
C-C,[CH3] (methyl radical) + [CH2]CC(=O)NCc1ccc(C(F)(F)F)cc1,376.7
C-H,CC[CH]C(=O)NCc1ccc(C(F)(F)F)cc1 + [H] (hydrogen atom),396.6
C-C,[CH2]NC(=O)CCC + FC(F)(F)c1cc[c]cc1,406.4
C-N,CCC[C]=O + [NH]Cc1ccc(C(F)(F)F)cc1,406.6
C-H,C[CH]CC(=O)NCc1ccc(C(F)(F)F)cc1 + [H] (hydrogen atom),415.9
C-H,[CH2]CCC(=O)NCc1ccc(C(F)(F)F)cc1 + [H] (hydrogen atom),425.2
N-H,CCCC(=O)[N]Cc1ccc(C(F)(F)F)cc1 + [H] (hydrogen atom),454.4
C-C,CCCC(=O)NCc1cc[c]cc1 + F[C](F)F,463.5
C-H,CCCC(=O)NCc1[c]cc(C(F)(F)F)cc1 + [H] (hydrogen atom),472.7
C-H,CCCC(=O)NCc1c[c]c(C(F)(F)F)cc1 + [H] (hydrogen atom),477.2
C-F,CCCC(=O)NCc1ccc([C](F)F)cc1 + [F] (fluorine atom),499.0

CCCC(=O)NCc1ccc(N)cc1

bond,radicals formed,enthalpy of homolysis (kJ/mol)
C-H,CCCC(=O)N[CH]c1ccc(N)cc1 + [H] (hydrogen atom),346.1
C-N,CCCC([NH])=O + [CH2]c1ccc(N)cc1,348.3
C-C,[CH2]C (ethyl radical) + [CH2]C(=O)NCc1ccc(N)cc1,360.1
C-C,[CH2]CC + Nc1ccc(CN[C]=O)cc1,368.9
C-C,[CH3] (methyl radical) + [CH2]CC(=O)NCc1ccc(N)cc1,377.8
N-H,CCCC(=O)NCc1ccc([NH])cc1 + [H] (hydrogen atom),378.3
C-H,CC[CH]C(=O)NCc1ccc(N)cc1 + [H] (hydrogen atom),396.1
C-C,[CH2]NC(=O)CCC + Nc1cc[c]cc1,407.9
C-N,CCC[C]=O + [NH]Cc1ccc(N)cc1,408.8
C-H,C[CH]CC(=O)NCc1ccc(N)cc1 + [H] (hydrogen atom),414.9
C-H,[CH2]CCC(=O)NCc1ccc(N)cc1 + [H] (hydrogen atom),425.5
C-N,CCCC(=O)NCc1cc[c]cc1 + [NH2] (amino radical),435.4
N-H,CCCC(=O)[N]Cc1ccc(N)cc1 + [H] (hydrogen atom),447.0
C-H,CCCC(=O)NCc1[c]cc(N)cc1 + [H] (hydrogen atom),468.7
C-H,CCCC(=O)NCc1c[c]c(N)cc1 + [H] (hydrogen atom),472.2

CCCC(=O)NCc1ccccc1

bond,radicals formed,enthalpy of homolysis (kJ/mol)
C-H,CCCC(=O)N[CH]c1ccccc1 + [H] (hydrogen atom),348.2
C-N,CCCC([NH])=O + [CH2]c1ccccc1 (benzyl radical),351.3
C-C,[CH2]C (ethyl radical) + [CH2]C(=O)NCc1ccccc1,360.5
C-C,[CH2]CC + O=[C]NCc1ccccc1,370.3
C-C,[CH3] (methyl radical) + [CH2]CC(=O)NCc1ccccc1,376.5
C-H,CC[CH]C(=O)NCc1ccccc1 + [H] (hydrogen atom),396.4
C-C,[CH2]NC(=O)CCC + [c]1ccccc1 (phenyl radical),403.7
C-N,CCC[C]=O + [NH]Cc1ccccc1,407.5
C-H,C[CH]CC(=O)NCc1ccccc1 + [H] (hydrogen atom),412.4
C-H,[CH2]CCC(=O)NCc1ccccc1 + [H] (hydrogen atom),426.0
N-H,CCCC(=O)[N]Cc1ccccc1 + [H] (hydrogen atom),449.8
C-H,CCCC(=O)NCc1c[c]ccc1 + [H] (hydrogen atom),470.8
C-H,CCCC(=O)NCc1[c]cccc1 + [H] (hydrogen atom),471.4
C-H,CCCC(=O)NCc1cc[c]cc1 + [H] (hydrogen atom),471.8

CCCNC(=O)CC#N

bond,radicals formed,enthalpy of homolysis (kJ/mol)
C-C,CCCN[C]=O + [CH2]C#N,337.3
C-C,[CH2]C (ethyl radical) + [CH2]NC(=O)CC#N,349.2
C-C,[CH3] (methyl radical) + [CH2]CNC(=O)CC#N,379.1
C-H,CCCNC(=O)[CH]C#N + [H] (hydrogen atom),383.4
C-H,CC[CH]NC(=O)CC#N + [H] (hydrogen atom),392.5
C-H,C[CH]CNC(=O)CC#N + [H] (hydrogen atom),416.6
C-N,[CH2]CC + N#CCC([NH])=O,418.7
C-N,CCC[NH] + N#CC[C]=O,423.7
C-H,[CH2]CCNC(=O)CC#N + [H] (hydrogen atom),425.9
N-H,CCC[N]C(=O)CC#N + [H] (hydrogen atom),460.6
C-C,[CH2]C(=O)NCCC + [C]#N,489.3

CCCNC(=O)CC(=O)OC

bond,radicals formed,enthalpy of homolysis (kJ/mol)
C-C,[CH2]C (ethyl radical) + [CH2]NC(=O)CC(=O)OC,345.6
C-C,CCCN[C]=O + [CH2]C(=O)OC,354.4
C-O,CCCNC(=O)CC([O])=O + [CH3] (methyl radical),375.5
C-C,[CH3] (methyl radical) + [CH2]CNC(=O)CC(=O)OC,379.4
C-C,[CH2]C(=O)NCCC + CO[C]=O,381.0
C-H,CCCNC(=O)[CH]C(=O)OC + [H] (hydrogen atom),387.8
C-H,CC[CH]NC(=O)CC(=O)OC + [H] (hydrogen atom),389.8
C-N,[CH2]CC + COC(=O)CC([NH])=O,414.0
C-H,C[CH]CNC(=O)CC(=O)OC + [H] (hydrogen atom),416.3
C-H,[CH2]OC(=O)CC(=O)NCCC + [H] (hydrogen atom),418.3
C-N,CCC[NH] + COC(=O)C[C]=O,419.0
C-H,[CH2]CCNC(=O)CC(=O)OC + [H] (hydrogen atom),424.3
C-O,CCCNC(=O)C[C]=O + C[O] (methoxy radical),424.6
N-H,CCC[N]C(=O)CC(=O)OC + [H] (hydrogen atom),454.7